**Calculated bond strengths (gas phase, 298.15 K, from a machine-learned potential, ±2 kJ/mol)**

**Cc1cnccc1N(C)C**

bond  radicals formed           bond dissociation enthalpy (kJ/mol)
C-N   C[N]c1ccncc1C + [CH3]     295
C-H   [CH2]c1cnccc1N(C)C + [H]  374
C-H   [CH2]N(C)c1ccncc1C + [H]  385
C-N   Cc1[c]ccnc1 + C[N]C       393
C-C   [CH3] + CN(C)c1[c]cncc1   418
C-H   Cc1[c]nccc1N(C)C + [H]    447
C-H   Cc1cn[c]cc1N(C)C + [H]    449
C-H   Cc1cnc[c]c1N(C)C + [H]    470

**SC1CCC(c2ccco2)C1**

bond  radicals formed             bond dissociation enthalpy (kJ/mol)
C-S   [SH] + [CH]1CCC(c2ccco2)C1  301
C-H   SC1CC[C](c2ccco2)C1 + [H]   341
S-H   [S]C1CCC(c2ccco2)C1 + [H]   366
C-H   S[C]1CCC(c2ccco2)C1 + [H]   381
C-H   SC1[CH]CC(c2ccco2)C1 + [H]  400
C-H   SC1[CH]C(c2ccco2)CC1 + [H]  406
C-H   SC1C[CH]C(c2ccco2)C1 + [H]  407
C-C   SC1C[CH]CC1 + [c]1ccco1     457
C-H   SC1CCC(c2cc[c]o2)C1 + [H]   500
C-H   SC1CCC(c2c[c]co2)C1 + [H]   501
C-H   SC1CCC(c2[c]cco2)C1 + [H]   502

**C=CCC=NC(=O)CP(C)C**

bond  radicals formed               bond dissociation enthalpy (kJ/mol)
C-C   C=CCC=N[C]=O + [CH2]P(C)C     286
C-P   [CH2]C(=O)N=CCC=C + C[P]C     291
C-P   C=CCC=NC(=O)C[P]C + [CH3]     313
C-N   C=CCC=[N] + CP(C)C[C]=O       320
C-C   [CH2]C=C + [CH]=NC(=O)CP(C)C  324
C-H   C=C[CH]C=NC(=O)CP(C)C + [H]   329
C-C   [CH]=C + [CH2]C=NC(=O)CP(C)C  370
C-H   C=CCC=NC(=O)[CH]P(C)C + [H]   375
C-H   [CH2]P(C)CC(=O)N=CCC=C + [H]  409
C-H   C=CC[C]=NC(=O)CP(C)C + [H]    414
C-H   C=[C]CC=NC(=O)CP(C)C + [H]    455
C-H   [CH]=CCC=NC(=O)CP(C)C + [H]   468